Bond lengths and angles (calculated, isolated molecules, atoms numbered as in the SMILES, hydrogens last)

**O=C(O)[C@H](CF)CBr**

bond	length (Å)
O1=C2	1.202
C2-O3	1.345
C2-C4	1.509
C4-C5	1.515
C5-F6	1.388
C4-C7	1.520
C7-Br8	1.945
O3-H9	0.966
C4-H10	1.095
C5-H11	1.086
C5-H12	1.088
C7-H13	1.084
C7-H14	1.083

angle	value (degrees)
O1-C2-O3	123.3
O1-C2-C4	124.9
O3-C2-C4	111.8
C2-C4-C5	109.7
C2-C4-C7	112.2
C5-C4-C7	113.1
C4-C5-F6	108.1
C4-C7-Br8	111.7

**O=C(O)[C@H](CF)CC(F)F**

bond	length (Å)
O1=C2	1.203
C2-O3	1.346
C2-C4	1.511
C4-C5	1.523
C5-F6	1.382
C4-C7	1.521
C7-C8	1.505
C8-F9	1.365
C8-F10	1.358
O3-H11	0.966
C4-H12	1.091
C5-H13	1.087
C5-H14	1.091
C7-H15	1.089
C7-H16	1.090
C8-H17	1.087

angle	value (degrees)
O1-C2-O3	122.9
O1-C2-C4	125.5
O3-C2-C4	111.6
C2-C4-C5	108.7
C2-C4-C7	111.8
C5-C4-C7	111.1
C4-C5-F6	109.0
C4-C7-C8	113.2
C7-C8-F9	109.9
C7-C8-F10	109.3
F9-C8-F10	107.0

**O=C(O)[C@H](CF)CCc1ccccc1**

bond	length (Å)
O1=C2	1.204
C2-O3	1.345
C2-C4	1.510
C4-C5	1.513
C5-F6	1.386
C4-C7	1.531
C7-C8	1.529
C8-C9	1.503
C9:C10	1.394
C10:C11	1.390
C11:C12	1.391
C12:C13	1.390
C13:C14	1.390
C14:C9	1.394
O3-H15	0.966
C4-H16	1.090
C5-H17	1.089
C5-H18	1.089
C7-H19	1.092
C7-H20	1.092
C8-H21	1.092
C8-H22	1.092
C10-H23	1.083
C11-H24	1.081
C12-H25	1.080
C13-H26	1.081
C14-H27	1.083

angle	value (degrees)
O1-C2-O3	123.0
O1-C2-C4	124.3
O3-C2-C4	112.7
C2-C4-C5	109.0
C2-C4-C7	109.5
C5-C4-C7	109.8
C4-C5-F6	109.8
C4-C7-C8	113.1
C7-C8-C9	111.3
C8-C9-C10	120.6
C8-C9-C14	120.7
C10-C9-C14	118.7
C9-C10-C11	120.8
C10-C11-C12	120.1